**Isomers, computed (gas phase, 298.15 K)**

C12H14FN5O2 (±1.3 kJ/mol):

{"isomer": "C/C(=C/F)C1(NC(=O)CN[C@@H](C#N)c2ncon2)CC1", "enthalpy_above_the_lowest_of_these_kj_per_mol": 17}
{"isomer": "C/C(=C\\F)C1(NC(=O)CN[C@@H](C#N)c2ncon2)CC1", "enthalpy_above_the_lowest_of_these_kj_per_mol": 0}

C6H14NPS (±0.8 kJ/mol):

{"isomer": "C/N=C(\\CSC)P(C)C", "enthalpy_above_the_lowest_of_these_kj_per_mol": 6}
{"isomer": "C/N=C(/CSC)P(C)C", "enthalpy_above_the_lowest_of_these_kj_per_mol": 0}

C11H15NO3 (±1 kJ/mol):

{"isomer": "CC(=O)[C@@H](O)[C@@H](O)Cc1ccc(N)cc1", "enthalpy_above_the_lowest_of_these_kj_per_mol": 5}
{"isomer": "CC(=O)[C@@H](O)[C@H](O)Cc1ccc(N)cc1", "enthalpy_above_the_lowest_of_these_kj_per_mol": 0}

C3H6BNO3 (±0.8 kJ/mol):

{"isomer": "O=C/C=N\\CB(O)O", "enthalpy_above_the_lowest_of_these_kj_per_mol": 23}
{"isomer": "O=C/C=N/CB(O)O", "enthalpy_above_the_lowest_of_these_kj_per_mol": 0}

C13H12O (±1 kJ/mol):

{"isomer": "C#CC/C=C\\c1cccc([C@@H]2CO2)c1", "enthalpy_above_the_lowest_of_these_kj_per_mol": 8}
{"isomer": "C#CC/C=C/c1cccc([C@@H]2CO2)c1", "enthalpy_above_the_lowest_of_these_kj_per_mol": 0}

C6H10N2O3 (±0.9 kJ/mol):

{"isomer": "CN(C)/C=C\\C(=O)C[N+](=O)[O-]", "enthalpy_above_the_lowest_of_these_kj_per_mol": 21}
{"isomer": "CN(C)/C=C/C(=O)C[N+](=O)[O-]", "enthalpy_above_the_lowest_of_these_kj_per_mol": 0}

C10H12N4 (±3 kJ/mol):

{"isomer": "CC(C)(C#N)[C@@H]1CCc2nncnc21", "enthalpy_above_the_lowest_of_these_kj_per_mol": 132}
{"isomer": "NNc1ccccc1Cn1ccnc1", "enthalpy_above_the_lowest_of_these_kj_per_mol": 130}
{"isomer": "CN(C)c1cc(-c2ccncc2)[nH]n1", "enthalpy_above_the_lowest_of_these_kj_per_mol": 108}
{"isomer": "NCc1cc(-c2ccc(N)cc2)n[nH]1", "enthalpy_above_the_lowest_of_these_kj_per_mol": 40}
{"isomer": "CN(C)c1ccc2ncnc(N)c2c1", "enthalpy_above_the_lowest_of_these_kj_per_mol": 0}

C11H15NSi (±1 kJ/mol):

{"isomer": "Nc1ccc(/C=C\\[C@@H]2C[C@@H]2[SiH3])cc1", "enthalpy_above_the_lowest_of_these_kj_per_mol": 10}
{"isomer": "Nc1ccc(/C=C/[C@@H]2C[C@@H]2[SiH3])cc1", "enthalpy_above_the_lowest_of_these_kj_per_mol": 7}
{"isomer": "Nc1ccc(/C=C\\[C@@H]2C[C@H]2[SiH3])cc1", "enthalpy_above_the_lowest_of_these_kj_per_mol": 5}
{"isomer": "Nc1ccc(/C=C/[C@@H]2C[C@H]2[SiH3])cc1", "enthalpy_above_the_lowest_of_these_kj_per_mol": 0}